Electron affinities of radicals, calculated (gas phase, 298.15 K, machine-learned potential, ±0.02 eV)

| radical | anion | electron affinity (eV) |
| --- | --- | --- |
| [NH]CC1COCNC1F | [NH-]CC1COCNC1F | 1.142 |